Reaction enthalpies from bond strengths, calculated (gas phase, 298.15 K, bond dissociation enthalpies in kJ/mol, from a machine-learned potential, ±2 kJ/mol):

CC(C)(C)C1CC(Cc2ccccc2)CCC1=O + hydrogen bromide (Br) → O=C1CCC(Cc2ccccc2)CC1Br + isobutane (CC(C)C); broken C-C in CC(C)(C)C1CC(Cc2ccccc2)CCC1=O 316.2, Br-H in hydrogen bromide (Br) 364.7; formed C-Br in O=C1CCC(Cc2ccccc2)CC1Br 257.8, C-H in isobutane (CC(C)C) 404.9; ΔH 680.9 - 662.7 = 18.2 kJ/mol

N#CCC=CC=O + hydrogen ([H][H]) → acrolein (C=CC=O) + acetonitrile (CC#N); broken C-C in N#CCC=CC=O 393.1, H-H in hydrogen ([H][H]) 435.4; formed C-H in acrolein (C=CC=O) 468.3, C-H in acetonitrile (CC#N) 403.1; ΔH 828.5 - 871.4 = -42.9 kJ/mol